Reaction enthalpies from bond strengths, calculated (isolated molecules, 298.15 K, bond dissociation enthalpies in kJ/mol, ±2 kJ/mol)

C=Cc1ncc(C)cn1 + C -> Cc1cnc(C)nc1 + C=C
Broken: C-C in C=Cc1ncc(C)cn1 481.3, C-H in C 438.0
Formed: C-C in Cc1cnc(C)nc1 429.7, C-H in C=C 462.1
ΔH = 919.3 - 891.8 = 27.5 kJ/mol

CC(=O)Nc1cnccc1Cc1ccccc1 + CCl -> CCc1ccncc1NC(C)=O + Clc1ccccc1
Broken: C-C in CC(=O)Nc1cnccc1Cc1ccccc1 391.8, C-Cl in CCl 349.7
Formed: C-C in CCc1ccncc1NC(C)=O 328.2, C-Cl in Clc1ccccc1 405.4
ΔH = 741.5 - 733.6 = 7.9 kJ/mol

CC(C)CC(C)C(F)(F)F + N -> CN + CC(C)CCC(F)(F)F
Broken: C-C in CC(C)CC(C)C(F)(F)F 379.2, N-H in N 448.6
Formed: C-N in CN 352.4, C-H in CC(C)CCC(F)(F)F 425.4
ΔH = 827.8 - 777.8 = 50.0 kJ/mol

COC(=O)CS(=O)(=O)NCC(C)=O + Br -> CBr + COC(=O)CS(=O)(=O)NCC=O
Broken: C-C in COC(=O)CS(=O)(=O)NCC(C)=O 360.9, Br-H in Br 364.7
Formed: C-Br in CBr 293.5, C-H in COC(=O)CS(=O)(=O)NCC=O 376.7
ΔH = 725.6 - 670.2 = 55.4 kJ/mol

COC(=O)C(N)C(=O)OCCN + ClCl -> NCl + COC(=O)C(Cl)C(=O)OCCN
Broken: N-C in COC(=O)C(N)C(=O)OCCN 339.6, Cl-Cl in ClCl 242.0
Formed: N-Cl in NCl 256.4, C-Cl in COC(=O)C(Cl)C(=O)OCCN 306.7
ΔH = 581.6 - 563.1 = 18.5 kJ/mol